# Conformers (computed, gas phase, atoms numbered as in the SMILES, hydrogens last, ±0.1 kcal/mol)

## CP(C)CO[C@@H]1O[C@@H](C(C)(C)C)N[C@H]([N+](=O)[O-])[C@@]2(F)CCO[C@@H]12

conformer: shape | ΔE (kcal/mol)
1: C1-P2-C4-O5 -50°; P2-C4-O5-C6 -176°; C4-O5-C6-O7 -73°; O7-C8-C9-C10 54°; N13-C14-N15-O16 -32° | 0.00
2: C1-P2-C4-O5 -67°; P2-C4-O5-C6 -76°; C4-O5-C6-O7 -76°; O7-C8-C9-C10 56°; N13-C14-N15-O16 156° | 1.22
3: C1-P2-C4-O5 174°; P2-C4-O5-C6 171°; C4-O5-C6-O7 -72°; O7-C8-C9-C10 54°; N13-C14-N15-O16 -34° | 1.47
4: C1-P2-C4-O5 50°; P2-C4-O5-C6 -173°; C4-O5-C6-O7 -79°; O7-C8-C9-C10 64°; N13-C14-N15-O16 104° | 2.14
5: C1-P2-C4-O5 -69°; P2-C4-O5-C6 -76°; C4-O5-C6-O7 -78°; O7-C8-C9-C10 -175°; N13-C14-N15-O16 108° | 3.17

## CP(C)CO[C@@H]1O[C@@H](C(C)(C)C)N[C@H]([N+](=O)[O-])[C@@]2(F)CCO[C@H]12

1: C1-P2-C4-O5 -53°; P2-C4-O5-C6 180°; C4-O5-C6-O7 -77°; O7-C8-C9-C10 -175°; N13-C14-N15-O16 -21° | 0.00
2: C1-P2-C4-O5 50°; P2-C4-O5-C6 177°; C4-O5-C6-O7 -73°; O7-C8-C9-C10 62°; N13-C14-N15-O16 165° | 0.17
3: C1-P2-C4-O5 -50°; P2-C4-O5-C6 178°; C4-O5-C6-O7 -76°; O7-C8-C9-C10 -53°; N13-C14-N15-O16 -28° | 3.49
4: C1-P2-C4-O5 -168°; P2-C4-O5-C6 -76°; C4-O5-C6-O7 -79°; O7-C8-C9-C10 68°; N13-C14-N15-O16 -27° | 5.39

## CP(C)CO[C@@H]1O[C@@H](C(C)(C)C)N[C@H]([N+](=O)[O-])[C@]2(F)CCO[C@H]12

1: C1-P2-C4-O5 51°; P2-C4-O5-C6 179°; C4-O5-C6-O7 -80°; O7-C8-C9-C10 66°; N13-C14-N15-O16 118° | 0.00
2: C1-P2-C4-O5 -174°; P2-C4-O5-C6 -176°; C4-O5-C6-O7 -126°; O7-C8-C9-C10 66°; N13-C14-N15-O16 117° | 2.54
3: C1-P2-C4-O5 -52°; P2-C4-O5-C6 176°; C4-O5-C6-O7 -66°; O7-C8-C9-C10 -177°; N13-C14-N15-O16 -34° | 4.84

## CP(C)CO[C@@H]1O[C@H](C(C)(C)C)N[C@@H]([N+](=O)[O-])[C@@]2(F)CCO[C@@H]12

1: C1-P2-C4-O5 -55°; P2-C4-O5-C6 160°; C4-O5-C6-O7 -79°; O7-C8-C9-C10 56°; N13-C14-N15-O16 79° | 0.00
2: C1-P2-C4-O5 -66°; P2-C4-O5-C6 -67°; C4-O5-C6-O7 -70°; O7-C8-C9-C10 178°; N13-C14-N15-O16 -155° | 0.61
3: C1-P2-C4-O5 -53°; P2-C4-O5-C6 167°; C4-O5-C6-O7 -77°; O7-C8-C9-C10 175°; N13-C14-N15-O16 51° | 1.21
4: C1-P2-C4-O5 73°; P2-C4-O5-C6 -177°; C4-O5-C6-O7 -75°; O7-C8-C9-C10 -64°; N13-C14-N15-O16 75° | 1.49
5: C1-P2-C4-O5 171°; P2-C4-O5-C6 -175°; C4-O5-C6-O7 -133°; O7-C8-C9-C10 57°; N13-C14-N15-O16 59° | 2.13